Conformers (computed, gas phase, atoms numbered as in the SMILES, hydrogens last, ±0.4 kJ/mol)

C(=C/c1ccncc1)/C=C/c1ccccc1

{"conformer": "1", "shape": "C1-C2-C3-C4 142°; C2-C1-C9-C10 176°; C9-C10-C11-C12 178°", "energy_above_the_lowest_kj_per_mol": 0.0}
{"conformer": "2", "shape": "C1-C2-C3-C4 39°; C2-C1-C9-C10 -174°; C9-C10-C11-C12 -171°", "energy_above_the_lowest_kj_per_mol": 0.1}
{"conformer": "3", "shape": "C1-C2-C3-C4 -44°; C2-C1-C9-C10 -38°; C9-C10-C11-C12 -173°", "energy_above_the_lowest_kj_per_mol": 17.3}
{"conformer": "4", "shape": "C1-C2-C3-C4 143°; C2-C1-C9-C10 -37°; C9-C10-C11-C12 173°", "energy_above_the_lowest_kj_per_mol": 17.3}

CO[C@@H](CC=O)Cc1ccco1

{"conformer": "1", "shape": "C1-O2-C3-C4 146°; O2-C3-C4-C5 -71°; C3-C4-C5-O6 -13°; O2-C3-C7-C8 174°; C3-C7-C8-C9 116°", "energy_above_the_lowest_kj_per_mol": 0.0}
{"conformer": "2", "shape": "C1-O2-C3-C4 148°; O2-C3-C4-C5 -71°; C3-C4-C5-O6 -13°; O2-C3-C7-C8 -68°; C3-C7-C8-C9 80°", "energy_above_the_lowest_kj_per_mol": 3.0}
{"conformer": "3", "shape": "C1-O2-C3-C4 69°; O2-C3-C4-C5 -91°; C3-C4-C5-O6 -13°; O2-C3-C7-C8 176°; C3-C7-C8-C9 118°", "energy_above_the_lowest_kj_per_mol": 4.1}
{"conformer": "4", "shape": "C1-O2-C3-C4 156°; O2-C3-C4-C5 -66°; C3-C4-C5-O6 -130°; O2-C3-C7-C8 173°; C3-C7-C8-C9 112°", "energy_above_the_lowest_kj_per_mol": 4.3}
{"conformer": "5", "shape": "C1-O2-C3-C4 163°; O2-C3-C4-C5 -63°; C3-C4-C5-O6 -115°; O2-C3-C7-C8 -65°; C3-C7-C8-C9 78°", "energy_above_the_lowest_kj_per_mol": 6.5}

C/N=C(/Cc1ccc(Cl)cc1)OC(F)(F)F

{"conformer": "1", "shape": "N2-C3-C4-C5 -100°; C3-C4-C5-C6 55°; N2-C3-O12-C13 -142°; C3-O12-C13-F14 163°", "energy_above_the_lowest_kj_per_mol": 0.0}
{"conformer": "2", "shape": "N2-C3-C4-C5 5°; C3-C4-C5-C6 92°; N2-C3-O12-C13 -143°; C3-O12-C13-F14 165°", "energy_above_the_lowest_kj_per_mol": 4.0}
{"conformer": "3", "shape": "N2-C3-C4-C5 92°; C3-C4-C5-C6 -54°; N2-C3-O12-C13 -132°; C3-O12-C13-F14 168°", "energy_above_the_lowest_kj_per_mol": 4.2}

C/N=C(\Cc1ccc(Cl)cc1)OC(F)(F)F

{"conformer": "1", "shape": "N2-C3-C4-C5 69°; C3-C4-C5-C6 44°; N2-C3-O12-C13 -3°; C3-O12-C13-F14 63°", "energy_above_the_lowest_kj_per_mol": 0.0}
{"conformer": "2", "shape": "N2-C3-C4-C5 106°; C3-C4-C5-C6 -61°; N2-C3-O12-C13 -4°; C3-O12-C13-F14 -178°", "energy_above_the_lowest_kj_per_mol": 0.1}
{"conformer": "3", "shape": "N2-C3-C4-C5 -103°; C3-C4-C5-C6 42°; N2-C3-O12-C13 7°; C3-O12-C13-F14 58°", "energy_above_the_lowest_kj_per_mol": 0.2}
{"conformer": "4", "shape": "N2-C3-C4-C5 -177°; C3-C4-C5-C6 88°; N2-C3-O12-C13 0°; C3-O12-C13-F14 62°", "energy_above_the_lowest_kj_per_mol": 7.6}